## Geometry and vibrations, computed (gas phase, Å, at the energy minimum)

### C[Si](C)(C)N1COCC[C@@H]1OC(F)(F)F, C8H16F3NO2Si

Harmonic vibrations (cm^-1): 17, 46, 50, 77, 99, 135, 141, 161, 172, 188, 200, 202, 209, 219, 251, 287, 320, 351, 396, 433, 454, 503, 546, 588, 620, 648, 661, 677, 689, 695, 699, 767, 776, 782, 851, 865, 865, 869, 893, 939, 981, 998, 1012, 1066, 1099, 1130, 1170, 1187, 1237, 1261, 1264, 1281, 1292, 1294, 1300, 1326, 1352, 1377, 1390, 1405, 1426, 1453, 1456, 1458, 1462, 1470, 1472, 1474, 1479, 1510, 1523, 2989, 3012, 3027, 3028, 3029, 3062, 3103, 3106, 3108, 3115, 3117, 3118, 3122, 3122, 3125, 3128
Zero-point energy: 647.5 kJ/mol
Entropy at 298.15 K (vibrations below 60 cm^-1 counted as 60): 551.2 J/(mol K)
Rotational constants (GHz): 0.652, 0.470, 0.340

31
C[Si](C)(C)N1COCC[C@@H]1OC(F)(F)F
H 2.741 1.759 -1.183
H -2.229 0.514 1.728
H 1.828 -0.323 -1.527
H -0.527 -2.818 -1.404
H -1.912 -3.219 -0.396
H -3.497 -0.833 -1.328
H 0.133 2.827 -0.009
C 1.742 2.201 -1.274
H -1.253 -0.833 2.334
C -0.985 -2.644 -0.428
O 0.954 1.415 -2.155
N 0.140 0.093 -0.359
H -0.311 -3.038 0.331
C -1.964 -0.531 1.565
H 1.714 2.825 0.795
F 1.577 0.054 3.183
H -2.871 -1.122 1.709
H 1.836 3.184 -1.729
H -2.808 0.794 -1.285
F 3.293 -0.901 2.292
C -2.571 -0.262 -1.418
C 1.078 2.292 0.090
H 0.139 0.962 1.513
F 1.304 -1.586 1.830
C 0.759 0.904 0.623
Si -1.322 -0.831 -0.156
C 2.056 -0.497 2.054
H 0.263 -0.464 -2.361
H -2.206 -0.392 -2.438
C 0.827 0.113 -1.632
O 2.070 0.356 1.035

### C[Si](C)(C)N1S[C@@H](F)C[C@H]1F, C6H13F2NSSi

Harmonic vibrations (cm^-1): 35, 45, 108, 119, 139, 143, 161, 172, 181, 194, 204, 246, 283, 322, 356, 408, 450, 494, 624, 654, 681, 699, 702, 724, 772, 777, 805, 828, 865, 868, 874, 902, 968, 989, 1034, 1084, 1168, 1220, 1243, 1290, 1292, 1298, 1346, 1352, 1361, 1375, 1454, 1459, 1460, 1462, 1467, 1470, 1479, 3029, 3030, 3031, 3079, 3096, 3108, 3111, 3113, 3116, 3120, 3121, 3126, 3149
Zero-point energy: 492.4 kJ/mol
Entropy at 298.15 K (vibrations below 60 cm^-1 counted as 60): 491.5 J/(mol K)
Rotational constants (GHz): 1.336, 0.628, 0.553

24
C[Si](C)(C)N1S[C@@H](F)C[C@H]1F
H -1.622 0.808 1.292
H -0.143 -2.614 -0.321
H 0.606 0.125 2.831
H 1.264 -1.508 2.747
H 1.590 -2.906 -0.102
H 2.809 1.064 0.826
C -1.604 1.507 -2.037
H -1.988 2.646 -0.271
C -2.200 1.646 -0.648
H 3.455 -0.571 0.642
F -2.086 -0.631 -0.002
H -3.273 1.476 -0.666
C 0.850 -2.182 -0.448
C 2.701 0.128 0.278
F -2.216 0.468 -2.715
S 0.133 1.219 -1.744
C -1.493 0.631 0.225
H -0.439 -1.238 2.399
H -1.709 2.398 -2.650
C 0.559 -0.816 2.283
H 1.011 -2.022 -1.515
Si 0.996 -0.585 0.489
N -0.120 0.631 -0.120
H 2.920 0.325 -0.773

### C[Si](C)(C)N/C(=N\OC(=O)O)n1nnnc1C#N, C7H11N7O3Si

Harmonic vibrations (cm^-1): 20, 23, 36, 66, 72, 80, 86, 133, 143, 146, 150, 158, 170, 183, 215, 218, 237, 268, 269, 317, 332, 335, 433, 469, 559, 586, 592, 626, 640, 654, 672, 673, 694, 707, 708, 712, 729, 743, 771, 790, 792, 857, 874, 880, 892, 998, 1006, 1042, 1104, 1160, 1203, 1220, 1299, 1300, 1302, 1306, 1314, 1376, 1441, 1454, 1462, 1463, 1466, 1474, 1480, 1506, 1535, 1748, 1898, 2306, 3029, 3033, 3034, 3109, 3110, 3112, 3115, 3143, 3144, 3545, 3652
Zero-point energy: 535.9 kJ/mol
Entropy at 298.15 K (vibrations below 60 cm^-1 counted as 60): 608.8 J/(mol K)
Rotational constants (GHz): 0.482, 0.318, 0.204

29
C[Si](C)(C)N/C(=N\OC(=O)O)n1nnnc1C#N
N 3.292 2.349 -1.921
H -2.295 -1.571 -0.474
N 1.272 -1.102 -0.175
C -1.623 0.200 2.197
H 2.003 -2.847 0.105
H -3.670 -0.473 -0.381
Si -1.660 0.658 0.403
H -3.371 2.416 0.548
N 4.350 -2.045 -0.820
C 1.065 0.138 -0.436
H -2.514 -0.309 -1.699
H -0.940 0.841 2.755
O 1.422 -3.510 0.514
C -2.341 2.377 0.191
N -0.006 0.919 -0.250
H 0.166 1.862 -0.576
N 2.199 0.771 -1.027
C -2.611 -0.543 -0.639
H -1.337 -0.838 2.350
N 4.135 1.292 -1.860
O -0.685 -3.505 1.267
C 3.444 0.320 -1.304
O 0.113 -1.638 0.408
H -2.622 0.339 2.617
C 3.940 -0.985 -1.036
C 0.249 -2.966 0.767
H -1.770 3.111 0.762
N 2.139 2.051 -1.429
H -2.346 2.687 -0.855

### C[Si](C)(C)NC(=O)[C@@H]1[C@@H](NCC2CCCCC2)[C@H]1C(N)=O, C15H29N3O2Si

Harmonic vibrations (cm^-1): 9, 21, 29, 42, 53, 69, 78, 87, 102, 116, 138, 143, 153, 161, 164, 183, 195, 211, 225, 237, 240, 261, 266, 290, 326, 331, 354, 400, 430, 436, 443, 490, 514, 520, 534, 567, 626, 632, 683, 688, 696, 707, 722, 742, 742, 776, 783, 787, 801, 809, 822, 833, 858, 871, 873, 881, 887, 911, 922, 937, 951, 960, 983, 1014, 1036, 1055, 1055, 1076, 1084, 1104, 1123, 1133, 1135, 1156, 1170, 1188, 1202, 1214, 1238, 1263, 1287, 1290, 1295, 1296, 1297, 1306, 1316, 1328, 1347, 1350, 1373, 1385, 1388, 1391, 1402, 1410, 1418, 1440, 1453, 1463, 1464, 1465, 1472, 1481, 1483, 1486, 1487, 1492, 1493, 1497, 1502, 1511, 1623, 1722, 1757, 2995, 3000, 3010, 3017, 3022, 3024, 3026, 3028, 3030, 3032, 3056, 3059, 3074, 3076, 3077, 3082, 3110, 3112, 3112, 3114, 3127, 3129, 3131, 3175, 3205, 3464, 3517, 3614, 3676
Zero-point energy: 1143.7 kJ/mol
Entropy at 298.15 K (vibrations below 60 cm^-1 counted as 60): 697.4 J/(mol K)
Rotational constants (GHz): 0.267, 0.183, 0.123

50
C[Si](C)(C)NC(=O)[C@@H]1[C@@H](NCC2CCCCC2)[C@H]1C(N)=O
N 2.926 2.740 -2.258
C -1.482 1.784 0.560
N 0.344 2.479 -1.075
H 2.304 0.791 -0.452
C -2.615 2.278 -0.335
H -0.610 -3.466 0.498
H -3.438 1.344 3.392
H -3.811 0.496 -0.269
H -0.261 3.017 -1.683
H -0.461 0.581 -1.762
H 2.202 3.059 -1.627
H -4.499 2.754 1.661
H 3.137 -4.819 2.137
H 1.403 -4.262 -1.754
H 2.784 -1.209 0.530
O 3.259 1.377 -4.042
N 2.051 -1.765 0.121
C -1.868 1.926 2.030
C 2.128 -4.515 -0.981
H -1.063 1.545 2.663
H 3.129 -4.358 -1.384
C 3.158 -3.778 1.813
H -5.222 1.154 1.652
C -3.925 1.558 -0.029
C 1.277 -1.141 -0.811
H 0.004 -4.793 1.492
C -0.172 2.523 0.296
C 0.147 -3.743 1.230
O 0.379 -1.728 -1.397
C 1.558 0.751 -2.532
H -2.746 3.355 -0.177
H -1.328 0.717 0.358
H 2.022 -5.575 -0.743
H 4.156 -3.578 1.420
H -3.037 0.131 2.188
H -4.723 1.942 -0.665
C 2.646 1.654 -3.028
H 1.304 -0.020 -3.243
Si 1.845 -3.472 0.527
C -3.175 1.205 2.343
H -0.294 3.577 0.561
C -4.301 1.701 1.442
H -2.358 2.140 -1.389
C 1.574 0.294 -1.077
C 0.452 1.142 -1.593
H 0.602 2.117 0.952
H 3.574 3.398 -2.654
H -1.979 2.991 2.265
H -0.008 -3.147 2.130
H 3.008 -3.156 2.696

### C[Si](C)(C)NC(=O)[C@@H]1[C@H](NCC2CCCCC2)[C@@H]1C(N)=O, C15H29N3O2Si

Harmonic vibrations (cm^-1): 16, 26, 28, 42, 46, 66, 80, 96, 110, 115, 136, 147, 152, 159, 176, 181, 197, 199, 224, 235, 242, 258, 283, 290, 322, 333, 372, 418, 441, 442, 473, 484, 500, 517, 562, 590, 623, 649, 661, 683, 704, 708, 735, 753, 774, 783, 791, 793, 799, 806, 821, 832, 852, 861, 872, 872, 877, 888, 910, 924, 937, 984, 990, 1021, 1032, 1055, 1073, 1076, 1093, 1110, 1120, 1133, 1135, 1146, 1170, 1192, 1215, 1236, 1247, 1261, 1284, 1288, 1289, 1295, 1298, 1305, 1323, 1338, 1345, 1364, 1372, 1381, 1388, 1390, 1399, 1413, 1424, 1449, 1453, 1461, 1463, 1464, 1471, 1474, 1481, 1487, 1491, 1492, 1493, 1498, 1510, 1520, 1610, 1711, 1737, 2960, 2982, 3002, 3009, 3016, 3020, 3023, 3028, 3029, 3032, 3035, 3064, 3071, 3075, 3076, 3081, 3092, 3109, 3112, 3113, 3114, 3124, 3130, 3168, 3191, 3417, 3501, 3557, 3675
Zero-point energy: 1143.2 kJ/mol
Entropy at 298.15 K (vibrations below 60 cm^-1 counted as 60): 693.0 J/(mol K)
Rotational constants (GHz): 0.441, 0.145, 0.131

50
C[Si](C)(C)NC(=O)[C@@H]1[C@H](NCC2CCCCC2)[C@@H]1C(N)=O
C -0.730 -2.857 1.861
H -0.165 4.688 -0.584
H -1.645 -2.345 1.560
Si -0.163 -4.034 0.538
H 1.585 2.610 0.782
H -1.192 -5.894 -0.728
H 0.208 2.865 2.958
C 1.369 -4.944 1.058
H 1.716 -5.610 0.268
C 1.167 -1.379 -2.307
H 1.178 -5.547 1.948
C -0.642 3.154 2.332
C -0.642 4.668 2.154
H -0.078 -0.741 -4.012
C 0.789 2.215 -1.157
N 0.861 0.763 -1.040
C -1.402 -0.969 -2.344
H -0.989 0.234 -0.764
C 0.691 4.405 0.039
N -1.730 -0.270 -1.239
H -1.430 2.652 0.390
H -0.444 -3.214 -1.748
O -2.141 -1.789 -2.871
H 1.590 0.476 -0.397
H 1.880 -1.823 -2.988
C -0.045 -0.714 -2.933
C 1.064 0.109 -2.301
H 0.038 -2.108 2.051
H 1.655 2.618 -1.701
H -0.100 2.461 -1.747
H 1.590 4.722 -0.495
C 0.592 5.122 1.381
H 2.167 -4.237 1.285
O 1.810 -1.845 -0.065
C 0.693 2.887 0.204
N 0.160 -3.125 -0.942
H -1.543 2.833 2.857
C -0.537 2.437 0.990
C -1.524 -5.205 0.050
H -0.687 5.164 3.124
H -0.506 1.357 1.146
H -1.539 4.965 1.603
H -2.394 -4.664 -0.327
H 1.486 4.903 1.972
H 0.569 6.202 1.229
H -1.845 -5.800 0.905
H -0.931 -3.387 2.794
H -2.584 -0.521 -0.773
C 1.071 -2.121 -1.002
H 1.699 0.634 -3.010

### C[Si](C)(C)NC(=O)[C@@H]1[C@H](NCC2CCCCC2)[C@H]1C(N)=O, C15H29N3O2Si

Harmonic vibrations (cm^-1): 21, 32, 40, 43, 47, 63, 90, 92, 106, 112, 139, 148, 155, 163, 164, 183, 194, 205, 212, 232, 241, 254, 264, 273, 301, 326, 330, 363, 399, 437, 443, 467, 483, 513, 554, 566, 614, 632, 659, 681, 697, 702, 721, 736, 756, 764, 784, 796, 807, 826, 848, 853, 864, 870, 871, 884, 892, 909, 923, 931, 936, 985, 988, 1005, 1048, 1055, 1061, 1072, 1087, 1099, 1111, 1125, 1131, 1139, 1165, 1190, 1216, 1233, 1249, 1267, 1280, 1285, 1287, 1289, 1293, 1295, 1307, 1323, 1345, 1360, 1372, 1380, 1387, 1389, 1392, 1408, 1417, 1453, 1461, 1463, 1464, 1464, 1471, 1480, 1484, 1488, 1491, 1494, 1498, 1505, 1512, 1518, 1631, 1718, 1764, 2971, 2976, 3002, 3009, 3015, 3018, 3022, 3027, 3028, 3030, 3047, 3065, 3070, 3075, 3078, 3081, 3106, 3106, 3108, 3112, 3120, 3126, 3133, 3173, 3204, 3450, 3499, 3600, 3735
Zero-point energy: 1142.4 kJ/mol
Entropy at 298.15 K (vibrations below 60 cm^-1 counted as 60): 699.1 J/(mol K)
Rotational constants (GHz): 0.310, 0.188, 0.133

50
C[Si](C)(C)NC(=O)[C@@H]1[C@H](NCC2CCCCC2)[C@H]1C(N)=O
H 2.051 1.978 2.214
H -1.767 3.170 2.036
H 2.285 -1.428 -2.782
C 0.559 2.339 0.717
C 0.841 3.628 2.875
H 0.185 1.936 4.026
H 0.482 -1.967 2.547
H -0.049 1.904 -1.826
H 2.136 2.130 -0.733
H -0.652 -4.723 -0.549
H -0.774 3.382 4.291
C -0.262 2.799 3.524
O 1.914 -0.242 -5.163
C 0.792 -0.540 -4.800
H 0.105 3.215 0.234
C -0.553 1.526 1.374
H 0.403 4.534 2.446
H 1.726 0.640 0.115
N -0.244 -1.562 -0.560
C 1.298 1.537 -0.342
C -2.470 -1.662 1.261
Si -0.977 -2.602 0.656
N 0.410 1.096 -1.420
H -0.109 0.617 1.798
H -0.221 -3.565 2.801
N -0.186 -0.915 -5.672
H 2.313 3.455 1.300
H 1.565 3.951 3.624
C 0.842 -1.970 -1.275
C 0.377 -0.493 -3.370
H -2.231 -4.020 -0.928
H -3.135 -1.398 0.437
H -1.020 -1.356 -5.335
H -1.274 1.204 0.621
H -3.040 -2.278 1.959
H -2.194 -0.744 1.781
H -1.984 -4.849 0.610
C 1.543 2.842 1.773
C -1.510 -4.200 -0.129
C 0.214 -2.902 2.052
H 1.125 -3.362 1.672
H -2.026 1.691 2.942
H 1.960 0.937 -2.928
H 0.095 -1.095 -6.619
C 1.359 -1.072 -2.356
O 1.377 -3.053 -1.085
C -1.256 2.309 2.477
H -0.669 -0.641 -3.136
C 1.137 0.411 -2.452
H -0.496 -0.589 -0.704